## Bond lengths and angles of C=CO[C@H](C=C)C=O, computed (isolated molecules, atoms numbered as in the SMILES, hydrogens last)

bond: length (Å)
- C1=C2: 1.333
- C2-O3: 1.360
- O3-C4: 1.410
- C4-C5: 1.500
- C5=C6: 1.330
- C4-C7: 1.524
- C7=O8: 1.203
- C1-H9: 1.078
- C1-H10: 1.078
- C2-H11: 1.080
- C4-H12: 1.094
- C5-H13: 1.083
- C6-H14: 1.080
- C6-H15: 1.079
- C7-H16: 1.105

angle: value (degrees)
- C1-C2-O3: 127.9
- C2-O3-C4: 115.7
- O3-C4-C5: 109.4
- O3-C4-C7: 110.2
- C5-C4-C7: 107.3
- C4-C5-C6: 124.4
- C4-C7-O8: 123.2